**Enthalpies of homolysis, computed (gas phase, 298.15 K, machine-learned potential, ±1.8 kJ/mol)**

CC(C)C1CC1C=CF:

bond: radicals formed, enthalpy of homolysis (kJ/mol)
C-C: [CH3] (methyl radical) + C[CH]C1CC1C=CF, 365.7
C-H: C[C](C)C1CC1C=CF + [H] (hydrogen atom), 400.3
C-H: CC(C)C1C[C]1C=CF + [H] (hydrogen atom), 404.0
C-C: C[CH]C (isopropyl radical) + FC=CC1[CH]C1, 414.6
C-H: [CH2]C(C)C1CC1C=CF + [H] (hydrogen atom), 430.0
C-H: CC(C)[C]1CC1C=CF + [H] (hydrogen atom), 445.2
C-H: CC(C)C1[CH]C1C=CF + [H] (hydrogen atom), 456.6
C-H: CC(C)C1CC1[C]=CF + [H] (hydrogen atom), 460.0
C-H: CC(C)C1CC1C=[C]F + [H] (hydrogen atom), 478.5
C-C: CC(C)C1[CH]C1 + [CH]=CF, 480.0
C-F: [CH]=CC1CC1C(C)C + [F] (fluorine atom), 523.9

C=C(CCl)C1CC1:

C-Cl: [CH2]C(=C)C1CC1 + [Cl] (chlorine atom), 299.8
C-H: C=C([CH]Cl)C1CC1 + [H] (hydrogen atom), 359.8
C-C: C=[C]C1CC1 + [CH2]Cl, 401.8
C-H: C=C(CCl)[C]1CC1 + [H] (hydrogen atom), 402.9
C-C: C=[C]CCl + [CH]1CC1, 452.5
C-H: C=C(CCl)C1[CH]C1 + [H] (hydrogen atom), 454.6
C-H: [CH]=C(CCl)C1CC1 + [H] (hydrogen atom), 470.2

NCN=CCCO:

C-N: [CH2]N + [N]=CCCO, 302.4
C-N: [NH2] (amino radical) + [CH2]N=CCCO, 323.9
C-C: [CH2]C=NCN + [CH2]O, 329.4
C-H: N[CH]N=CCCO + [H] (hydrogen atom), 331.0
C-H: NCN=C[CH]CO + [H] (hydrogen atom), 374.2
C-C: [CH]=NCN + [CH2]CO, 390.0
C-H: NCN=CC[CH]O + [H] (hydrogen atom), 395.5
C-H: NCN=[C]CCO + [H] (hydrogen atom), 406.2
C-O: [CH2]CC=NCN + [OH] (hydroxyl radical), 407.0
N-H: [NH]CN=CCCO + [H] (hydrogen atom), 425.0
O-H: NCN=CCC[O] + [H] (hydrogen atom), 454.4